**Enthalpies of isomers (computed, gas phase, 298.15 K)**

C18H29N3OS (±1.4 kJ/mol)

isomer,relative enthalpy (kJ/mol)
CC(C)(C)CC[C@H]1c2cn[nH]c2C[C@@H]1C(=O)N[C@@H]1CCCCS1,4
CC(C)(C)CC[C@H]1c2cn[nH]c2C[C@H]1C(=O)N[C@H]1CCCCS1,3
CC(C)(C)CC[C@H]1c2cn[nH]c2C[C@@H]1C(=O)N[C@H]1CCCCS1,0
CC(C)(C)CC[C@H]1c2cn[nH]c2C[C@H]1C(=O)N[C@@H]1CCCCS1,0

C9H11NS (±0.9 kJ/mol)

isomer,relative enthalpy (kJ/mol)
N/C(=C/c1cccs1)C1CC1,8
N/C(=C\c1cccs1)C1CC1,0

C9H15NO (±2 kJ/mol)

isomer,relative enthalpy (kJ/mol)
CO/C=C/C=C/C=C/N(C)C,188
CC(=O)CC=C=CCN(C)C,188
COC/C=C/C=C/C=C/CN,181
CN(C)CC(=O)/C=C/C1CC1,166
C=CC/C=C/C(=O)CN(C)C,149
NC/C=C/C=C/C=C/CCO,133
C=C(C)/C=C/C(=O)CN(C)C,116
C=C(C)CC(=O)/C=C/N(C)C,91
CC(=O)NC=C=CC(C)(C)C,64
CC(C)(C)C=C=CCC(N)=O,48
CC(C)(C)CC=C=CC(N)=O,44
CC(C)(C)/C=C\C=C\C(N)=O,0

C7H12O3 (±0.8 kJ/mol)

isomer,relative enthalpy (kJ/mol)
CCC(=O)/C=C/[C@H](O)CO,3
CCC(=O)/C=C\[C@H](O)CO,0

C8H16N2O (±2 kJ/mol)

isomer,relative enthalpy (kJ/mol)
C=C[C@H](CN)O/C=C/N(C)C,273
CO/C(CN)=N/CC1CCC1,209
CC(C)/C=N/C(=O)CN(C)C,141
CC(C)N1CCN(C=O)CC1,73
CC(=O)NC1(CN)CCCC1,0

C13H15N3O (±1.1 kJ/mol)

isomer,relative enthalpy (kJ/mol)
C=Cn1c(/C=N\O)cc2ccc(CN)c(C)c21,2
C=Cn1c(/C=N/O)cc2ccc(CN)c(C)c21,0

C13H15NO2 (±1.1 kJ/mol)

isomer,relative enthalpy (kJ/mol)
C=C(CO/C=C\C(C)=O)c1ccc(N)cc1,8
C=C(CO/C=C/C(C)=O)c1ccc(N)cc1,0

C15H22N6O2 (±4 kJ/mol)

isomer,relative enthalpy (kJ/mol)
NCC(=O)[C@H]1C[C@H](C#Cn2ccnn2)C[C@@H]1COC1NCCN1,507
CN(c1nncc2c1CCNC2)[C@]12CC[C@H]1CNCN2C(=O)O,276
CC(=O)N[C@]1(N)C[C@@]2(C)NCN[C@@]2(NC(=O)c2ccccc2)N1,0